Distorted molecules, calculated positions (Å) and forces (kJ/mol/Å, ±0.9). Atoms in the order of the SMILES, hydrogens last

# N#Cc1ccc([C@@H]2C(=O)NC(=O)[C@H]2C2CC2)cc1

Energy above the relaxed shape: 28.0 kJ/mol

| atom | x (Å) | y (Å) | z (Å) | Fx (kJ/mol/Å) | Fy (kJ/mol/Å) | Fz (kJ/mol/Å) |
| --- | --- | --- | --- | --- | --- | --- |
| N1 | -3.191 | -2.921 | 4.216 | -2.7 | -1.3 | 3.1 |
| C2 | -2.425 | -2.409 | 3.515 | 4.3 | -1.1 | -6.7 |
| C3 | -1.481 | -1.772 | 2.642 | 19.9 | 6.7 | -21.2 |
| C4 | -1.078 | -0.459 | 2.892 | 0.5 | 2.6 | 0.9 |
| C5 | -0.169 | 0.153 | 2.043 | -7.5 | -28.0 | -8.5 |
| C6 | 0.345 | -0.529 | 0.940 | 9.2 | -137.8 | -91.7 |
| C7 | 1.268 | 0.157 | -0.026 | 3.4 | 15.4 | 2.2 |
| C8 | 2.317 | 1.047 | 0.632 | 2.0 | 0.2 | -0.4 |
| O9 | 2.964 | 0.815 | 1.620 | -0.4 | 1.1 | -0.8 |
| N10 | 2.425 | 2.186 | -0.145 | -0.2 | 0.7 | -0.3 |
| C11 | 1.505 | 2.270 | -1.181 | 0.3 | 1.1 | 1.2 |
| O12 | 1.471 | 3.148 | -2.002 | 0.1 | -0.2 | -0.6 |
| C13 | 0.562 | 1.082 | -1.039 | 0.9 | -0.3 | 1.0 |
| C14 | 0.207 | 0.440 | -2.347 | 5.1 | 0.3 | -1.6 |
| C15 | -0.928 | 0.990 | -3.154 | 1.5 | -1.1 | -0.5 |
| C16 | -1.082 | -0.329 | -2.450 | -3.8 | -3.0 | 1.9 |
| C17 | -0.025 | -1.885 | 0.638 | -253.9 | 330.7 | 533.8 |
| C18 | -0.966 | -2.467 | 1.548 | 97.9 | -5.9 | -134.2 |
| H19 | -1.474 | 0.069 | 3.747 | 0.5 | -0.2 | 0.0 |
| H20 | 0.150 | 1.165 | 2.252 | 2.2 | -1.6 | -3.8 |
| H21 | 1.831 | -0.599 | -0.580 | -0.1 | 1.4 | 0.9 |
| H22 | 3.115 | 2.899 | 0.030 | 0.0 | 0.1 | -0.5 |
| H23 | -0.350 | 1.479 | -0.579 | 0.5 | -0.1 | -0.6 |
| H24 | 1.053 | 0.051 | -2.903 | -2.6 | 1.0 | 1.7 |
| H25 | -1.449 | 1.845 | -2.751 | -1.1 | 1.2 | 0.7 |
| H26 | -0.827 | 0.986 | -4.227 | 0.0 | 0.1 | -0.9 |
| H27 | -1.090 | -1.227 | -3.049 | 0.0 | 1.5 | 0.4 |
| H28 | -1.711 | -0.363 | -1.572 | 1.2 | 0.1 | -2.0 |
| H29 | 0.341 | -2.380 | -0.144 | 133.4 | -179.9 | -284.7 |
| H30 | -1.276 | -3.486 | 1.365 | -10.6 | -3.8 | 11.3 |

# O=[N+]([O-])OCC(F)F

Energy above the relaxed shape: 415.8 kJ/mol

| atom | x (Å) | y (Å) | z (Å) | Fx (kJ/mol/Å) | Fy (kJ/mol/Å) | Fz (kJ/mol/Å) |
| --- | --- | --- | --- | --- | --- | --- |
| O1 | -1.573 | 1.129 | 2.086 | -482.5 | 140.7 | 828.7 |
| N2 | -0.885 | 1.266 | 1.238 | -1190.8 | -1419.6 | 319.9 |
| O3 | -0.176 | 1.808 | 0.756 | 1654.0 | 1433.9 | -974.7 |
| O4 | -1.226 | -0.060 | 0.433 | -74.1 | -62.2 | -72.0 |
| C5 | -0.500 | -0.147 | -0.673 | 339.3 | -62.2 | -440.9 |
| C6 | 0.967 | -0.787 | -0.378 | 216.7 | 388.6 | 219.5 |
| F7 | 0.886 | -1.947 | 0.285 | -35.1 | -27.9 | -74.0 |
| F8 | 1.752 | -0.907 | -1.510 | -122.0 | -32.8 | 75.6 |
| H9 | -0.382 | 0.786 | -1.515 | -11.2 | -159.9 | 282.9 |
| H10 | -0.874 | -0.861 | -1.428 | -57.5 | -20.1 | 70.6 |
| H11 | 1.726 | -0.046 | 0.440 | -236.9 | -178.6 | -235.7 |